# Conformers, computed (gas phase, atoms numbered as in the SMILES, hydrogens last, from a machine-learned potential, ±0.1 kcal/mol)

## CP(C)[C@@H]1C[C@H](B(O)O)OSC[C@H]1C#N

conformer: shape, energy above the lowest (kcal/mol)
1: C1-P2-C4-C5 -74°; C5-C6-B7-O8 -129°; C6-B7-O8-H26 1°; C6-B7-O9-H27 179°; hydrogen bond O8-H···O10 2.14 Å, 0.00
2: C1-P2-C4-C5 -60°; C5-C6-B7-O8 -128°; C6-B7-O8-H26 0°; C6-B7-O9-H27 180°; hydrogen bond O8-H···O10 2.16 Å, 2.16
3: C1-P2-C4-C5 47°; C5-C6-B7-O8 51°; C6-B7-O8-H26 179°; C6-B7-O9-H27 0°; hydrogen bond O9-H···O10 2.16 Å, 2.90
4: C1-P2-C4-C5 -60°; C5-C6-B7-O8 95°; C6-B7-O8-H26 6°; C6-B7-O9-H27 178°, 7.74
5: C1-P2-C4-C5 -60°; C5-C6-B7-O8 175°; C6-B7-O8-H26 179°; C6-B7-O9-H27 -3°, 7.98

## CP(C)c1ccccc1F

1: C1-P2-C4-C5 128°, 0.00
2: C1-P2-C4-C5 50°, 1.56

## C=C[C@@H](O/C=C\C1CC1)[N+](=O)[O-]

1: C1-C2-C3-O4 136°; C2-C3-O4-C5 -170°; C3-O4-C5-C6 -134°; C5-C6-C7-C8 150°; C2-C3-N10-O11 94°, 0.00
2: C1-C2-C3-O4 0°; C2-C3-O4-C5 -168°; C3-O4-C5-C6 -158°; C5-C6-C7-C8 -37°; C2-C3-N10-O11 -102°, 0.77
3: C1-C2-C3-O4 1°; C2-C3-O4-C5 -168°; C3-O4-C5-C6 -162°; C5-C6-C7-C8 112°; C2-C3-N10-O11 74°, 0.82
4: C1-C2-C3-O4 138°; C2-C3-O4-C5 -171°; C3-O4-C5-C6 -155°; C5-C6-C7-C8 -34°; C2-C3-N10-O11 96°, 1.23

## C#C[C@@H](O)C(=O)CC(=O)OC

1: C2-C3-O4-H14 126°; C2-C3-C5-O6 -130°; C3-C5-C7-C8 49°; C5-C7-C8-O9 16°; C7-C8-O10-C11 -178°; hydrogen bond O4-H···O6 1.99 Å, 0.00
2: C2-C3-O4-H14 121°; C2-C3-C5-O6 -126°; C3-C5-C7-C8 62°; C5-C7-C8-O9 -1°; C7-C8-O10-C11 -179°; hydrogen bond O4-H···O6 1.99 Å, 0.00
3: C2-C3-O4-H14 111°; C2-C3-C5-O6 -117°; C3-C5-C7-C8 96°; C5-C7-C8-O9 147°; C7-C8-O10-C11 -180°; hydrogen bond O4-H···O6 2.01 Å, 0.62
4: C2-C3-O4-H14 166°; C2-C3-C5-O6 92°; C3-C5-C7-C8 -88°; C5-C7-C8-O9 31°; C7-C8-O10-C11 -179°; hydrogen bond O4-H···O9 1.96 Å, 0.85

## Clc1ccc(/C=C/OCOc2ccccc2)cc1

1: C4-C5-C6-C7 155°; C6-C7-O8-C9 -11°; C7-O8-C9-O10 71°; O8-C9-O10-C11 74°; C9-O10-C11-C12 -14°, 0.00
2: C4-C5-C6-C7 161°; C6-C7-O8-C9 -180°; C7-O8-C9-O10 64°; O8-C9-O10-C11 74°; C9-O10-C11-C12 -13°, 0.43
3: C4-C5-C6-C7 2°; C6-C7-O8-C9 -175°; C7-O8-C9-O10 64°; O8-C9-O10-C11 74°; C9-O10-C11-C12 168°, 0.49

## Clc1ccc(/C=C\OCOc2ccccc2)cc1

1: C4-C5-C6-C7 -8°; C6-C7-O8-C9 -173°; C7-O8-C9-O10 65°; O8-C9-O10-C11 74°; C9-O10-C11-C12 167°, 0.00
2: C4-C5-C6-C7 179°; C6-C7-O8-C9 -178°; C7-O8-C9-O10 66°; O8-C9-O10-C11 74°; C9-O10-C11-C12 169°, 0.02
3: C4-C5-C6-C7 -171°; C6-C7-O8-C9 162°; C7-O8-C9-O10 -65°; O8-C9-O10-C11 -72°; C9-O10-C11-C12 -172°, 0.04
4: C4-C5-C6-C7 176°; C6-C7-O8-C9 165°; C7-O8-C9-O10 -71°; O8-C9-O10-C11 -71°; C9-O10-C11-C12 4°, 0.10
5: C4-C5-C6-C7 -163°; C6-C7-O8-C9 -164°; C7-O8-C9-O10 77°; O8-C9-O10-C11 72°; C9-O10-C11-C12 -5°, 0.26